# Geometry (calculated, gas phase, Å, at the energy minimum)

30
C11H15NO2S
H 2.62 2.33 -0.65
H 3.65 -1.77 1.93
N -1.81 0.28 -0.62
H 1.97 -1.81 3.76
H -1.77 2.72 -1.82
C 1.81 1.95 -1.26
O -0.60 -0.14 -2.49
C 2.59 -1.70 1.70
C 1.65 -1.72 2.73
H 0.50 -1.40 -0.95
C -0.12 -1.52 1.11
C -1.08 0.66 -1.70
C -1.99 -1.12 -0.33
H 2.88 -1.57 -0.42
O -1.48 -1.47 0.94
C -2.33 1.19 0.39
C -0.85 2.14 -1.92
H -2.60 2.14 -0.05
H 1.69 0.88 -1.07
H -3.23 0.74 0.81
C 2.16 -1.59 0.39
H -0.48 2.26 -2.94
H 2.03 2.13 -2.31
H -3.05 -1.35 -0.26
H -0.45 -1.65 3.22
H -1.61 1.35 1.19
C 0.80 -1.50 0.08
C 0.30 -1.63 2.44
H -1.53 -1.70 -1.14
S 0.33 2.86 -0.76

Structure: CSCC(=O)N(C)COc1ccccc1

20
C5H11NOS2
H 2.07 -1.25 0.05
H -1.93 -0.84 -1.85
H 2.39 0.14 -1.01
N -0.61 -1.09 -0.27
H -0.93 -1.09 1.80
C 1.42 2.37 0.52
C 0.33 -0.26 -0.82
C 1.72 -0.26 -0.24
C -0.49 -1.72 1.03
H 0.55 -1.89 1.28
S -2.84 0.52 -0.09
H -1.00 -2.68 1.00
H -2.54 -1.80 -0.49
S 1.82 0.77 1.24
O 0.06 0.48 -1.76
H 0.42 2.38 0.10
C -1.95 -0.93 -0.77
H 1.48 3.09 1.33
H 2.15 2.63 -0.25
H -2.14 1.40 -0.80

Structure: CSCC(=O)N(C)CS

23
C6H13NOS2
S -0.50 2.23 0.71
H 1.79 -0.61 -1.81
H -2.32 0.79 1.17
N -0.58 -1.16 0.51
C 0.17 -2.25 -0.08
H -2.42 1.42 -0.48
H 0.53 -0.55 2.19
H 0.34 1.86 -1.52
C -0.43 -0.99 1.94
H 1.73 0.28 -0.27
C 0.01 2.72 -0.94
H -0.10 -2.32 -1.13
C 2.20 -0.54 -0.81
C -1.75 1.00 0.27
H -0.81 3.21 -1.46
O -1.05 -0.33 -1.56
H 0.83 3.42 -0.82
S 1.97 -2.09 0.09
H 3.27 -0.37 -0.85
H -1.22 -0.36 2.34
H -0.08 -3.18 0.43
C -1.10 -0.22 -0.34
H -0.50 -1.96 2.41

Structure: CSCC(=O)N(C)CSC